Geometry of C[C@@H]1CNc2nnccc21, C7H9N3, calculated (isolated molecules, Å, at the energy minimum)

19
C7H9N3
C -2.194 -0.352 -0.096
C -0.765 -0.839 0.055
C -0.316 -1.021 1.520
N 1.131 -0.794 1.472
C 1.380 0.085 0.436
N 2.486 0.790 0.318
N 2.597 1.580 -0.770
C 1.615 1.631 -1.653
C 0.410 0.905 -1.551
C 0.293 0.099 -0.459
H -2.894 -1.054 0.354
H -2.461 -0.244 -1.147
H -2.321 0.617 0.387
H -0.647 -1.795 -0.464
H -0.817 -0.275 2.148
H -0.544 -2.013 1.904
H 1.620 -0.616 2.334
H 1.791 2.294 -2.488
H -0.363 1.003 -2.301

Rotational constants (GHz): 2.579, 1.266, 0.881